**Bond strengths (computed, isolated molecules, 298.15 K, some bonds left out, machine-learned potential, ±2 kJ/mol)**

CC(=O)C1CCCCCCC1

{"bond": "C-H", "radicals_formed": "[CH2]C(=O)C1CCCCCCC1 + hydrogen atom, [H]", "bond_dissociation_enthalpy_kj_per_mol": 403}
{"bond": "C-H", "radicals_formed": "CC(=O)C1C[CH]CCCCC1 + hydrogen atom, [H]", "bond_dissociation_enthalpy_kj_per_mol": 395}
{"bond": "C-H", "radicals_formed": "CC(=O)C1CC[CH]CCCC1 + hydrogen atom, [H]", "bond_dissociation_enthalpy_kj_per_mol": 394}
{"bond": "C-H", "radicals_formed": "CC(=O)C1CCC[CH]CCC1 + hydrogen atom, [H]", "bond_dissociation_enthalpy_kj_per_mol": 393}
{"bond": "C-H", "radicals_formed": "CC(=O)C1[CH]CCCCCC1 + hydrogen atom, [H]", "bond_dissociation_enthalpy_kj_per_mol": 392}
{"bond": "C-H", "radicals_formed": "CC(=O)[C]1CCCCCCC1 + hydrogen atom, [H]", "bond_dissociation_enthalpy_kj_per_mol": 356}
{"bond": "C-C", "radicals_formed": "methyl radical, [CH3] + O=[C]C1CCCCCCC1", "bond_dissociation_enthalpy_kj_per_mol": 349}
{"bond": "C-C", "radicals_formed": "acetyl radical, C[C]=O + [CH]1CCCCCCC1", "bond_dissociation_enthalpy_kj_per_mol": 330}

CC(=O)C1CCCCNC1

{"bond": "C-H", "radicals_formed": "CC(=O)C1C[CH]CCNC1 + hydrogen atom, [H]", "bond_dissociation_enthalpy_kj_per_mol": 408}
{"bond": "C-H", "radicals_formed": "CC(=O)C1CC[CH]CNC1 + hydrogen atom, [H]", "bond_dissociation_enthalpy_kj_per_mol": 404}
{"bond": "C-H", "radicals_formed": "CC(=O)C1[CH]CCCNC1 + hydrogen atom, [H]", "bond_dissociation_enthalpy_kj_per_mol": 402}
{"bond": "C-H", "radicals_formed": "[CH2]C(=O)C1CCCCNC1 + hydrogen atom, [H]", "bond_dissociation_enthalpy_kj_per_mol": 401}
{"bond": "N-H", "radicals_formed": "CC(=O)C1CCCC[N]C1 + hydrogen atom, [H]", "bond_dissociation_enthalpy_kj_per_mol": 397}
{"bond": "C-H", "radicals_formed": "CC(=O)C1CCC[CH]NC1 + hydrogen atom, [H]", "bond_dissociation_enthalpy_kj_per_mol": 389}
{"bond": "C-H", "radicals_formed": "CC(=O)C1[CH]NCCCC1 + hydrogen atom, [H]", "bond_dissociation_enthalpy_kj_per_mol": 382}
{"bond": "C-H", "radicals_formed": "CC(=O)[C]1CCCCNC1 + hydrogen atom, [H]", "bond_dissociation_enthalpy_kj_per_mol": 360}
{"bond": "C-C", "radicals_formed": "methyl radical, [CH3] + O=[C]C1CCCCNC1", "bond_dissociation_enthalpy_kj_per_mol": 350}
{"bond": "C-C", "radicals_formed": "acetyl radical, C[C]=O + [CH]1CCCCNC1", "bond_dissociation_enthalpy_kj_per_mol": 335}

CC(=O)C1CCCN1

{"bond": "C-H", "radicals_formed": "CC(=O)C1C[CH]CN1 + hydrogen atom, [H]", "bond_dissociation_enthalpy_kj_per_mol": 411}
{"bond": "C-H", "radicals_formed": "CC(=O)C1[CH]CCN1 + hydrogen atom, [H]", "bond_dissociation_enthalpy_kj_per_mol": 408}
{"bond": "C-H", "radicals_formed": "[CH2]C(=O)C1CCCN1 + hydrogen atom, [H]", "bond_dissociation_enthalpy_kj_per_mol": 403}
{"bond": "N-H", "radicals_formed": "CC(=O)C1CCC[N]1 + hydrogen atom, [H]", "bond_dissociation_enthalpy_kj_per_mol": 389}
{"bond": "C-H", "radicals_formed": "CC(=O)C1CC[CH]N1 + hydrogen atom, [H]", "bond_dissociation_enthalpy_kj_per_mol": 383}
{"bond": "C-C", "radicals_formed": "methyl radical, [CH3] + O=[C]C1CCCN1", "bond_dissociation_enthalpy_kj_per_mol": 354}
{"bond": "C-C", "radicals_formed": "acetyl radical, C[C]=O + [CH]1CCCN1", "bond_dissociation_enthalpy_kj_per_mol": 319}
{"bond": "C-H", "radicals_formed": "CC(=O)[C]1CCCN1 + hydrogen atom, [H]", "bond_dissociation_enthalpy_kj_per_mol": 311}

CC(=O)C1CCCN1C

{"bond": "C-H", "radicals_formed": "CC(=O)C1C[CH]CN1C + hydrogen atom, [H]", "bond_dissociation_enthalpy_kj_per_mol": 410}
{"bond": "C-H", "radicals_formed": "CC(=O)C1[CH]CCN1C + hydrogen atom, [H]", "bond_dissociation_enthalpy_kj_per_mol": 407}
{"bond": "C-H", "radicals_formed": "[CH2]C(=O)C1CCCN1C + hydrogen atom, [H]", "bond_dissociation_enthalpy_kj_per_mol": 400}
{"bond": "C-H", "radicals_formed": "CC(=O)C1CC[CH]N1C + hydrogen atom, [H]", "bond_dissociation_enthalpy_kj_per_mol": 387}
{"bond": "C-H", "radicals_formed": "[CH2]N1CCCC1C(C)=O + hydrogen atom, [H]", "bond_dissociation_enthalpy_kj_per_mol": 387}
{"bond": "C-C", "radicals_formed": "methyl radical, [CH3] + CN1CCCC1[C]=O", "bond_dissociation_enthalpy_kj_per_mol": 353}
{"bond": "C-N", "radicals_formed": "CC(=O)C1CCC[N]1 + methyl radical, [CH3]", "bond_dissociation_enthalpy_kj_per_mol": 323}
{"bond": "C-C", "radicals_formed": "acetyl radical, C[C]=O + CN1[CH]CCC1", "bond_dissociation_enthalpy_kj_per_mol": 315}

CC(=O)C1CCCNC1

{"bond": "C-H", "radicals_formed": "CC(=O)C1C[CH]CNC1 + hydrogen atom, [H]", "bond_dissociation_enthalpy_kj_per_mol": 421}
{"bond": "C-H", "radicals_formed": "CC(=O)C1[CH]CCNC1 + hydrogen atom, [H]", "bond_dissociation_enthalpy_kj_per_mol": 419}
{"bond": "C-H", "radicals_formed": "[CH2]C(=O)C1CCCNC1 + hydrogen atom, [H]", "bond_dissociation_enthalpy_kj_per_mol": 403}
{"bond": "N-H", "radicals_formed": "CC(=O)C1CCC[N]C1 + hydrogen atom, [H]", "bond_dissociation_enthalpy_kj_per_mol": 401}
{"bond": "C-H", "radicals_formed": "CC(=O)C1[CH]NCCC1 + hydrogen atom, [H]", "bond_dissociation_enthalpy_kj_per_mol": 390}
{"bond": "C-H", "radicals_formed": "CC(=O)C1CC[CH]NC1 + hydrogen atom, [H]", "bond_dissociation_enthalpy_kj_per_mol": 386}
{"bond": "C-H", "radicals_formed": "CC(=O)[C]1CCCNC1 + hydrogen atom, [H]", "bond_dissociation_enthalpy_kj_per_mol": 378}
{"bond": "C-C", "radicals_formed": "methyl radical, [CH3] + O=[C]C1CCCNC1", "bond_dissociation_enthalpy_kj_per_mol": 352}
{"bond": "C-C", "radicals_formed": "acetyl radical, C[C]=O + [CH]1CCCNC1", "bond_dissociation_enthalpy_kj_per_mol": 350}

CC(=O)C1CCCOC1

{"bond": "C-H", "radicals_formed": "CC(=O)C1C[CH]COC1 + hydrogen atom, [H]", "bond_dissociation_enthalpy_kj_per_mol": 419}
{"bond": "C-H", "radicals_formed": "CC(=O)C1[CH]CCOC1 + hydrogen atom, [H]", "bond_dissociation_enthalpy_kj_per_mol": 416}
{"bond": "C-H", "radicals_formed": "CC(=O)C1CC[CH]OC1 + hydrogen atom, [H]", "bond_dissociation_enthalpy_kj_per_mol": 404}
{"bond": "C-H", "radicals_formed": "CC(=O)C1[CH]OCCC1 + hydrogen atom, [H]", "bond_dissociation_enthalpy_kj_per_mol": 403}
{"bond": "C-H", "radicals_formed": "[CH2]C(=O)C1CCCOC1 + hydrogen atom, [H]", "bond_dissociation_enthalpy_kj_per_mol": 401}
{"bond": "C-H", "radicals_formed": "CC(=O)[C]1CCCOC1 + hydrogen atom, [H]", "bond_dissociation_enthalpy_kj_per_mol": 379}
{"bond": "C-C", "radicals_formed": "methyl radical, [CH3] + O=[C]C1CCCOC1", "bond_dissociation_enthalpy_kj_per_mol": 352}
{"bond": "C-C", "radicals_formed": "acetyl radical, C[C]=O + [CH]1CCCOC1", "bond_dissociation_enthalpy_kj_per_mol": 347}

CC(=O)C1CCNC1(F)C(C)(C)C

{"bond": "C-F", "radicals_formed": "CC(=O)C1CCN[C]1C(C)(C)C + fluorine atom, [F]", "bond_dissociation_enthalpy_kj_per_mol": 472}
{"bond": "C-H", "radicals_formed": "[CH2]C(C)(C)C1(F)NCCC1C(C)=O + hydrogen atom, [H]", "bond_dissociation_enthalpy_kj_per_mol": 426}
{"bond": "C-H", "radicals_formed": "CC(=O)C1[CH]CNC1(F)C(C)(C)C + hydrogen atom, [H]", "bond_dissociation_enthalpy_kj_per_mol": 414}
{"bond": "N-H", "radicals_formed": "CC(=O)C1CC[N]C1(F)C(C)(C)C + hydrogen atom, [H]", "bond_dissociation_enthalpy_kj_per_mol": 413}
{"bond": "C-H", "radicals_formed": "[CH2]C(=O)C1CCNC1(F)C(C)(C)C + hydrogen atom, [H]", "bond_dissociation_enthalpy_kj_per_mol": 404}
{"bond": "C-H", "radicals_formed": "CC(=O)C1C[CH]NC1(F)C(C)(C)C + hydrogen atom, [H]", "bond_dissociation_enthalpy_kj_per_mol": 396}
{"bond": "C-H", "radicals_formed": "CC(=O)[C]1CCNC1(F)C(C)(C)C + hydrogen atom, [H]", "bond_dissociation_enthalpy_kj_per_mol": 389}
{"bond": "C-C", "radicals_formed": "C[C](C)C1(F)NCCC1C(C)=O + methyl radical, [CH3]", "bond_dissociation_enthalpy_kj_per_mol": 362}
{"bond": "C-C", "radicals_formed": "CC(=O)C1CCN[C]1F + tert-butyl radical, C[C](C)C", "bond_dissociation_enthalpy_kj_per_mol": 356}
{"bond": "C-C", "radicals_formed": "methyl radical, [CH3] + CC(C)(C)C1(F)NCCC1[C]=O", "bond_dissociation_enthalpy_kj_per_mol": 355}
{"bond": "C-C", "radicals_formed": "acetyl radical, C[C]=O + CC(C)(C)C1(F)[CH]CCN1", "bond_dissociation_enthalpy_kj_per_mol": 333}

CC(=O)C1CCNC2CCCCSC2C1

{"bond": "C-H", "radicals_formed": "CC(=O)C1[CH]CNC2CCCCSC2C1 + hydrogen atom, [H]", "bond_dissociation_enthalpy_kj_per_mol": 412}
{"bond": "C-H", "radicals_formed": "CC(=O)C1CCNC2[CH]CCCSC2C1 + hydrogen atom, [H]", "bond_dissociation_enthalpy_kj_per_mol": 409}
{"bond": "C-H", "radicals_formed": "CC(=O)C1CCNC2CC[CH]CSC2C1 + hydrogen atom, [H]", "bond_dissociation_enthalpy_kj_per_mol": 409}
{"bond": "C-H", "radicals_formed": "[CH2]C(=O)C1CCNC2CCCCSC2C1 + hydrogen atom, [H]", "bond_dissociation_enthalpy_kj_per_mol": 406}
{"bond": "C-H", "radicals_formed": "CC(=O)C1[CH]C2SCCCCC2NCC1 + hydrogen atom, [H]", "bond_dissociation_enthalpy_kj_per_mol": 405}
{"bond": "C-H", "radicals_formed": "CC(=O)C1CCNC2C[CH]CCSC2C1 + hydrogen atom, [H]", "bond_dissociation_enthalpy_kj_per_mol": 405}
{"bond": "N-H", "radicals_formed": "CC(=O)C1CC[N]C2CCCCSC2C1 + hydrogen atom, [H]", "bond_dissociation_enthalpy_kj_per_mol": 400}
{"bond": "C-H", "radicals_formed": "CC(=O)C1C[CH]NC2CCCCSC2C1 + hydrogen atom, [H]", "bond_dissociation_enthalpy_kj_per_mol": 387}
{"bond": "C-H", "radicals_formed": "CC(=O)C1CCNC2CCCCS[C]2C1 + hydrogen atom, [H]", "bond_dissociation_enthalpy_kj_per_mol": 387}
{"bond": "C-H", "radicals_formed": "CC(=O)C1CCNC2CCC[CH]SC2C1 + hydrogen atom, [H]", "bond_dissociation_enthalpy_kj_per_mol": 382}
{"bond": "C-H", "radicals_formed": "CC(=O)C1CCN[C]2CCCCSC2C1 + hydrogen atom, [H]", "bond_dissociation_enthalpy_kj_per_mol": 375}
{"bond": "C-H", "radicals_formed": "CC(=O)[C]1CCNC2CCCCSC2C1 + hydrogen atom, [H]", "bond_dissociation_enthalpy_kj_per_mol": 361}
{"bond": "C-C", "radicals_formed": "methyl radical, [CH3] + O=[C]C1CCNC2CCCCSC2C1", "bond_dissociation_enthalpy_kj_per_mol": 351}
{"bond": "C-C", "radicals_formed": "acetyl radical, C[C]=O + [CH]1CCNC2CCCCSC2C1", "bond_dissociation_enthalpy_kj_per_mol": 336}